Acidities (computed, isolated molecules, 298.15 K, from a machine-learned potential, ±0.5 kcal/mol):

CCC1CCN(S(C)(=O)=O)C1

ion formed: atom | deprotonation enthalpy (kcal/mol)
[CH2-]S(=O)(=O)N1CCC(CC)C1: C | 366.6

CCC1CCN(S)C1

CCC1CCN([S-])C1: S | 353.5